Enthalpies of isomers (calculated, isolated molecules, 298.15 K)

C8H14OSi (±0.2 kcal/mol):

{"isomer": "CC(=O)C[C@@H]1C[C@@H]1/C=C/[SiH3]", "relative_enthalpy_kcal_per_mol": 0.0}
{"isomer": "CC(=O)C[C@@H]1C[C@H]1/C=C/[SiH3]", "relative_enthalpy_kcal_per_mol": 0.4}
{"isomer": "CC(=O)C[C@@H]1C[C@H]1/C=C\\[SiH3]", "relative_enthalpy_kcal_per_mol": 0.6}
{"isomer": "CC(=O)C[C@@H]1C[C@@H]1/C=C\\[SiH3]", "relative_enthalpy_kcal_per_mol": 1.3}

C10H13NO3 (±0.6 kcal/mol):

{"isomer": "N[C@@H](C(=O)OCCO)c1ccccc1", "relative_enthalpy_kcal_per_mol": 0.0}
{"isomer": "CC(=O)[C@@H](O)[C@H](O)Cc1ccncc1", "relative_enthalpy_kcal_per_mol": 2.5}
{"isomer": "COC[C@@H](O)C(=O)Cc1ccncc1", "relative_enthalpy_kcal_per_mol": 20.2}
{"isomer": "CN(C)C(=O)/C=C\\[C@@H](O)c1ccco1", "relative_enthalpy_kcal_per_mol": 29.4}
{"isomer": "CCCOCc1ccc([N+](=O)[O-])cc1", "relative_enthalpy_kcal_per_mol": 70.3}

C8H14O3 (±0.2 kcal/mol):

{"isomer": "CC[C@@H](O)CC(=O)C[C@H]1CO1", "relative_enthalpy_kcal_per_mol": 0.0}
{"isomer": "CC[C@@H](O)CC(=O)C[C@@H]1CO1", "relative_enthalpy_kcal_per_mol": 1.1}

C9H14O4S (±0.6 kcal/mol):

{"isomer": "CS[C@@H]1CC[C@H]2OCC[C@@]2(C(=O)O)O1", "relative_enthalpy_kcal_per_mol": 0.0}
{"isomer": "CC(C)(C)c1cc(O)oc1S(C)(=O)=O", "relative_enthalpy_kcal_per_mol": 23.6}
{"isomer": "CS(=O)(=O)C(=O)CCC(=O)C1CCC1", "relative_enthalpy_kcal_per_mol": 32.2}